# Geometry (computed, isolated molecules, Å, at the energy minimum)

24
C8H12O4
H 1.1791 0.0495 1.5915
H -2.6216 0.4191 -0.4099
H -0.0116 2.0045 -0.0659
C 0.1313 -0.1431 -0.3094
C 0.2925 -0.4399 1.1802
O 2.9835 -1.6198 0.1104
C -1.9832 1.2243 -0.0592
H -0.5728 1.4044 -1.6242
H 2.4704 -3.1160 -1.5228
O 2.0180 -2.3059 -1.7909
C 0.3683 -1.9046 1.5144
C -0.5656 1.1963 -0.5506
C -2.6303 2.4702 0.3434
H 2.0945 0.6865 -0.6420
H -0.5553 -0.0468 1.7493
H 1.3271 0.0251 -2.1005
C 1.4872 -0.1290 -1.0348
H -3.7051 2.5673 0.2679
H -2.0632 3.3918 0.3001
H 0.6709 -2.1355 2.5499
C 2.2552 -1.4019 -0.8254
O 0.0895 -2.7952 0.7471
H -0.4794 -0.9371 -0.7460
O -2.1794 1.5357 1.3276

Structure: O=CC[C@H](CC(=O)O)C[C@@H]1CO1

26
C11H11ClO3
H -2.9556 2.8114 -1.0328
O -0.7742 2.6929 -0.4152
O -0.1477 1.0351 3.6784
H 1.2369 -1.1353 2.0005
C -1.6260 1.9119 -0.0818
C 0.2357 -0.6964 2.0537
C 0.5227 -0.2403 -0.3936
H -0.6708 -2.0320 -0.3148
C 1.4457 0.4688 -1.1594
C 1.4257 -1.2461 -2.8314
H 0.2200 -0.8490 4.2597
C 0.4991 -1.9714 -2.0946
H 2.6166 0.5280 -2.9669
C 0.0338 0.3121 0.9261
H 0.6185 1.2018 1.1606
Cl 1.9915 -1.8760 -4.3423
H -0.4534 -1.5438 1.9733
H 1.7986 1.4283 -0.8076
C 0.0871 -0.1241 3.4367
H -2.0671 -0.0806 0.5029
O -2.9083 2.0178 -0.4847
C 0.0536 -1.4611 -0.8819
H 0.1361 -2.9174 -2.4677
C -1.4306 0.7390 0.8384
C 1.9028 -0.0262 -2.3756
H -1.7906 1.0527 1.8200

Structure: O=CC[C@H](CC(=O)O)c1ccc(Cl)cc1